## Deprotonation enthalpies, computed (isolated molecules, 298.15 K, ±0.6 kcal/mol)

### C=CCC=CC(=O)CS(C)(=O)=O

ion formed: atom | deprotonation enthalpy (kcal/mol)
C=CCC=CC(=O)[CH-]S(C)(=O)=O: C | 339.3
C=CCC=CC(=O)CS([CH2-])(=O)=O: C | 361.0

### CC(=O)CC(=O)C=CCC(C)(C)C

CC(=O)[CH-]C(=O)C=CCC(C)(C)C: C | 339.6
[CH2-]C(=O)CC(=O)C=CCC(C)(C)C: C | 355.3

### CC(=O)CC(=O)C=CCC(C)C

CC(=O)[CH-]C(=O)C=CCC(C)C: C | 340.1
[CH2-]C(=O)CC(=O)C=CCC(C)C: C | 356.8

### CC(=O)CC(=O)C=CCC(F)(F)F

CC(=O)[CH-]C(=O)C=CCC(F)(F)F: C | 332.8
[CH2-]C(=O)CC(=O)C=CCC(F)(F)F: C | 353.7